**Calculated geometry (isolated molecules, Å, at the energy minimum)**

**CCOc1cccc(CS[C@@H]2CCCC[C@H]3CCN[C@H]3C2)c1, C19H29NOS**

Rotational constants (GHz): 0.354, 0.199, 0.166

51
CCOc1cccc(CS[C@@H]2CCCC[C@H]3CCN[C@H]3C2)c1
C 1.2403 2.2333 -3.3546
H 1.4817 -2.6883 -2.1820
O -1.8825 -1.8364 2.7748
C -3.9162 -2.7568 2.0111
H -0.4259 0.0427 -0.3295
H 2.3065 1.0917 -1.1174
C -0.1086 2.6923 1.8558
H 1.7217 1.1918 0.5137
H -3.5573 -0.6748 2.4509
H 1.1352 2.9721 -4.1505
H -0.5392 -2.4014 0.0665
C 1.3914 1.1414 -0.5248
C 0.1443 2.4842 -2.3075
H 2.4959 -0.2812 -2.6769
C 0.5967 -0.1415 -0.6929
C 0.4672 -0.7720 -2.1090
H 0.2206 0.7145 -4.4637
H 2.1123 -0.5750 4.3272
C 0.4993 -2.4079 -0.2997
H -4.8192 -2.5704 1.4323
H -0.5175 -0.5237 -2.5118
H 1.3485 3.2637 -0.7228
H 0.2636 -2.2111 4.0468
H 2.2250 2.4107 -2.9133
H 0.9885 -3.3055 0.0752
S -0.7938 2.7796 0.1812
H 0.8600 3.1934 1.8689
H -2.7444 -1.2599 0.9899
H -0.2702 -2.8454 -2.3060
H 1.9457 1.6730 3.3021
H -4.2017 -3.0174 3.0281
H -3.3890 -3.6011 1.5718
C 1.2077 0.8540 -4.0108
C 0.6563 2.4297 -0.8699
H -1.8949 0.6741 1.7241
C 1.2281 -0.3019 3.7686
H -0.3047 3.4659 -2.4665
C 0.2045 -1.2208 3.6189
H 1.6073 -1.2147 -3.8457
H 1.1457 -1.0186 1.0814
N 1.2253 -1.2078 0.0884
C -0.9346 -0.8702 2.8873
H -0.6615 1.7563 -2.4307
C 0.0049 1.3142 2.4624
H -0.7903 3.3004 2.4530
C -1.0365 0.3934 2.3159
C -3.0399 -1.5297 2.0079
C 1.5158 -0.3740 -3.1530
C 1.1347 0.9652 3.1915
H 1.9208 0.8641 -4.8390
C 0.5324 -2.2941 -1.8178

**CCOc1cccc(N(O)C(F)(F)F)c1, C9H10F3NO2**

Rotational constants (GHz): 1.014, 0.350, 0.289

25
CCOc1cccc(N(O)C(F)(F)F)c1
H -2.5446 1.6606 3.3843
H 1.5308 -2.7990 -2.7237
H -2.2830 0.4219 1.2337
C -0.2889 -0.7130 -3.1738
C 2.4369 1.0762 -0.0723
O 1.6452 -1.8498 -2.8200
H -1.5606 -0.9391 2.1084
C -2.4051 0.5819 3.3816
O -0.4428 0.7958 2.0870
F 0.3443 0.2544 -3.8398
C 2.1139 0.2362 -1.1366
C -1.7059 0.1444 2.1196
H 3.3788 1.6057 -0.0792
C 0.0143 -0.2872 -0.0356
C 0.9026 -0.4331 -1.0997
F -1.3737 -0.1817 -2.6221
H -3.3811 0.1041 3.4478
H 1.8087 1.9026 1.8156
C 0.3467 0.5717 1.0067
H 2.7878 0.0963 -1.9659
C 1.5668 1.2510 0.9889
N 0.5017 -1.3311 -2.1547
F -0.6660 -1.6253 -4.0600
H -0.9060 -0.8478 -0.0464
H -1.8210 0.3042 4.2561

**CCOc1cccc(N)c1C, C9H13NO**

Rotational constants (GHz): 2.142, 0.719, 0.544

24
CCOc1cccc(N)c1C
C 0.2098 -0.3754 -1.6104
H -0.7440 -3.6018 -1.1410
C -0.6607 -2.1049 0.4004
N -1.1540 -2.9611 1.3902
C -0.3822 -0.7735 0.7189
C -0.5139 -2.5701 -0.9100
H 1.7049 1.8882 -1.3636
C 0.9962 3.5967 -0.2533
C 0.7777 2.2619 -0.9209
H 0.0257 -2.0634 -2.9131
C -0.0854 -1.7053 -1.8993
H -0.4347 0.7932 2.1801
C 0.0612 0.0780 -0.3021
H -1.0281 -3.9368 1.1779
O 0.3284 1.3607 0.0786
H 0.1509 -0.7428 2.8062
H 1.3495 4.3246 -0.9821
H 0.0280 2.3385 -1.7127
H 0.0673 3.9610 0.1801
C -0.5691 -0.2815 2.1243
H 0.5467 0.2812 -2.3958
H -1.5689 -0.5279 2.4859
H 1.7375 3.5087 0.5382
H -0.8427 -2.7482 2.3233

**CCOc1cccc(NC)n1, C8H12N2O**

Rotational constants (GHz): 2.152, 0.644, 0.501

23
CCOc1cccc(NC)n1
C -0.1685 -1.0377 0.1492
O 0.2831 -1.7623 1.1913
H 0.2486 2.8140 -2.8333
H -1.7636 -1.5092 -2.7689
N 0.0221 0.2673 0.1450
H -1.4300 0.9506 -2.8276
C -0.3596 3.1663 -1.9948
C 0.9614 -1.0515 2.2298
H -0.9286 -2.8157 -0.7969
C 1.3844 -2.0755 3.2527
C -1.2645 -1.0120 -1.9487
C -1.0801 0.3676 -1.9907
H 0.4364 2.5836 -0.1340
N -0.2391 2.3229 -0.8303
H 0.2907 -0.3047 2.6538
C -0.4350 0.9678 -0.9098
H 1.8164 -0.5250 1.8060
H 1.9250 -1.5877 4.0624
H -1.3971 3.2200 -2.3241
C -0.8125 -1.7465 -0.8714
H 2.0357 -2.8206 2.8007
H 0.5175 -2.5830 3.6711
H -0.0426 4.1712 -1.7313

**CCOc1cccc(NS(=O)(=O)c2nnn[nH]2)c1, C9H11N5O3S**

Rotational constants (GHz): 0.546, 0.329, 0.250

29
CCOc1cccc(NS(=O)(=O)c2nnn[nH]2)c1
C 1.2651 -2.1417 0.7116
C -0.0633 2.4257 1.8085
N 0.7825 -2.4263 -0.4739
H 0.1593 -0.2840 -2.3140
C -0.3487 2.7151 0.4859
C -0.8166 1.7123 -0.3690
H -1.2963 -0.3950 -0.5214
N -0.8955 -1.1767 1.9513
H -0.6684 -0.4031 -3.8612
C -0.9830 0.4177 0.1165
O 1.2832 -1.4477 3.1282
C -0.3189 0.2945 -3.1009
O -0.1031 -3.4218 2.5027
H -1.9324 1.6863 -3.3929
H -0.2214 3.7108 0.0874
S 0.3907 -2.1185 2.2468
H 0.2931 3.2109 2.4594
N 2.5545 -1.8096 0.5884
H 3.2060 -1.5170 1.2984
H -1.6189 -1.7107 1.4869
N 2.8928 -1.8979 -0.7030
H 0.4259 0.9488 -3.5493
C -1.4843 1.1117 -2.5865
H -2.2654 0.4827 -2.1544
O -1.0788 2.0993 -1.6385
C -0.7029 0.1568 1.4589
H -0.0362 0.9032 3.3489
C -0.2444 1.1409 2.3175
N 1.8253 -2.2666 -1.3324